# Enthalpies of isomers, calculated (gas phase, 298.15 K, from a machine-learned potential, ±0.9 kJ/mol)

## C6H11Br

isomer: ΔH relative to the lowest isomer listed (kJ/mol)
CC(C)C/C=C\Br: 0.0
CC(C)C/C=C/Br: 2.3

## C11H12S2

CS/C=C/C=C/C=C/c1cccs1: 0.0
CS/C=C/C=C\C=C\c1cccs1: 5.0
CS/C=C/C=C/C=C\c1cccs1: 11.2
CS/C=C/C=C\C=C/c1cccs1: 14.9

## C9H17FN2O3S

CC(=O)N[C@H]1C[C@@H](F)CCC[C@@H]1S(N)(=O)=O: 0.0
CC(=O)N[C@H]1C[C@@H](F)CCC[C@H]1S(N)(=O)=O: 1.8
CC(=O)N[C@H]1C[C@H](F)CCC[C@@H]1S(N)(=O)=O: 4.5
CC(=O)N[C@H]1C[C@H](F)CCC[C@H]1S(N)(=O)=O: 11.6

## C7H13NO2S

CO[C@]1(/C(C)=N/O)CCCS1: 0.0
CO[C@]1(/C(C)=N\O)CCCS1: 14.6